Enthalpies of homolysis (computed, isolated molecules, 298.15 K, ±0.6 kcal/mol):

C#CCOC(=O)c1cccc(CN)c1:

bond: radicals formed | enthalpy of homolysis (kcal/mol)
C-N: C#CCOC(=O)c1cccc([CH2])c1 + [NH2] (amino radical) | 73.6
C-O: C#C[CH2] + NCc1cccc(C([O])=O)c1 | 74.4
C-H: C#CCOC(=O)c1cccc([CH]N)c1 + [H] (hydrogen atom) | 80.0
C-H: C#C[CH]OC(=O)c1cccc(CN)c1 + [H] (hydrogen atom) | 87.2
C-C: C#CCOC(=O)c1c[c]ccc1 + [CH2]N | 95.8
N-H: C#CCOC(=O)c1cccc(C[NH])c1 + [H] (hydrogen atom) | 100.0
C-O: C#CC[O] + NCc1cccc([C]=O)c1 | 100.3
C-C: C#CCO[C]=O + NCc1c[c]ccc1 | 108.5
C-H: C#CCOC(=O)c1c[c]cc(CN)c1 + [H] (hydrogen atom) | 112.7
C-H: C#CCOC(=O)c1cc[c]c(CN)c1 + [H] (hydrogen atom) | 112.9
C-H: C#CCOC(=O)c1[c]c(CN)ccc1 + [H] (hydrogen atom) | 113.8
C-H: C#CCOC(=O)c1[c]ccc(CN)c1 + [H] (hydrogen atom) | 114.1
C-C: [C]#C + [CH2]OC(=O)c1cccc(CN)c1 | 120.9
C-H: [C]#CCOC(=O)c1cccc(CN)c1 + [H] (hydrogen atom) | 133.7

C#CCOC(=O)c1cccc(Cl)c1:

C-O: C#C[CH2] + [O]C(=O)c1cccc(Cl)c1 | 75.2
C-H: C#C[CH]OC(=O)c1cccc(Cl)c1 + [H] (hydrogen atom) | 87.5
C-Cl: C#CCOC(=O)c1c[c]ccc1 + [Cl] (chlorine atom) | 96.6
C-O: C#CC[O] + O=[C]c1cccc(Cl)c1 | 100.8
C-C: C#CCO[C]=O + Clc1c[c]ccc1 | 107.8
C-H: C#CCOC(=O)c1c[c]cc(Cl)c1 + [H] (hydrogen atom) | 113.3
C-H: C#CCOC(=O)c1cc[c]c(Cl)c1 + [H] (hydrogen atom) | 114.6
C-H: C#CCOC(=O)c1[c]ccc(Cl)c1 + [H] (hydrogen atom) | 114.7
C-H: C#CCOC(=O)c1[c]c(Cl)ccc1 + [H] (hydrogen atom) | 115.7
C-C: [C]#C + [CH2]OC(=O)c1cccc(Cl)c1 | 121.0
C-H: [C]#CCOC(=O)c1cccc(Cl)c1 + [H] (hydrogen atom) | 133.9